Conformers, computed (gas phase, atoms numbered as in the SMILES, hydrogens last, from a machine-learned potential, ±0.004 eV):

C#C[C@@H]1[C@H](C(C)(C)C)[C@@H]1S(=O)(=O)C[P@](CB(O)O)c1nc[nH]n1

| conformer | shape | ΔE (eV) |
| --- | --- | --- |
| 1 | C3-C4-C5-C6 -171°; C4-C9-S10-O11 72°; C9-S10-C13-P14 -63°; S10-C13-P14-C15 -76°; C13-P14-C15-B16 -35°; hydrogen bond O17-H···O11 2.04 Å; hydrogen bond O18-H···N20 2.08 Å | 0.000 |
| 2 | C3-C4-C5-C6 -171°; C4-C9-S10-O11 75°; C9-S10-C13-P14 -54°; S10-C13-P14-C15 -69°; C13-P14-C15-B16 -45°; hydrogen bond O17-H···O11 1.90 Å | 0.029 |
| 3 | C3-C4-C5-C6 -173°; C4-C9-S10-O11 72°; C9-S10-C13-P14 -51°; S10-C13-P14-C15 -70°; C13-P14-C15-B16 108°; hydrogen bond O18-H···O11 1.80 Å | 0.104 |
| 4 | C3-C4-C5-C6 -166°; C4-C9-S10-O11 39°; C9-S10-C13-P14 177°; S10-C13-P14-C15 31°; C13-P14-C15-B16 -178° | 0.290 |

C#C[C@@H]1[C@@H](C(C)=O)[C@@H](C)N[C@@]2(O)[C@@H]([C@H](O)[C@H]3OCCS3)NC[C@@H]12

| conformer | shape | ΔE (eV) |
| --- | --- | --- |
| 1 | C3-C4-C5-C6 -150°; N10-C11-O12-H35 72°; C11-C13-C14-O15 -50°; C13-C14-O15-H38 -159°; C13-C14-C16-O17 165°; hydrogen bond O12-H···O15 2.20 Å; hydrogen bond O15-H···O17 2.12 Å | 0.000 |
| 2 | C3-C4-C5-C6 33°; N10-C11-O12-H35 71°; C11-C13-C14-O15 -53°; C13-C14-O15-H38 -158°; C13-C14-C16-O17 163°; hydrogen bond O12-H···O15 2.24 Å; hydrogen bond O15-H···O17 2.12 Å | 0.043 |
| 3 | C3-C4-C5-C6 31°; N10-C11-O12-H35 71°; C11-C13-C14-O15 -51°; C13-C14-O15-H38 -159°; C13-C14-C16-O17 165°; hydrogen bond O12-H···O15 2.21 Å; hydrogen bond O15-H···O17 2.12 Å | 0.045 |
| 4 | C3-C4-C5-C6 -127°; N10-C11-O12-H35 42°; C11-C13-C14-O15 -58°; C13-C14-O15-H38 -80°; C13-C14-C16-O17 74°; hydrogen bond N10-H···O15 2.01 Å; hydrogen bond O15-H···O17 2.13 Å | 0.072 |
| 5 | C3-C4-C5-C6 28°; N10-C11-O12-H35 59°; C11-C13-C14-O15 62°; C13-C14-O15-H38 171°; C13-C14-C16-O17 67°; hydrogen bond N10-H···O15 2.17 Å; hydrogen bond O12-H···O17 1.93 Å | 0.098 |

C#C[C@@H]1[C@@H](C(C)=O)[C@H](C)N[C@]2(O)[C@@H]1CN[C@@H]2[C@@H](O)[C@H]1OCCS1

| conformer | shape | ΔE (eV) |
| --- | --- | --- |
| 1 | C3-C4-C5-C6 -125°; N10-C11-O12-H35 167°; N15-C16-C17-O18 -39°; C16-C17-O18-H42 66°; C16-C17-C19-O20 -54°; hydrogen bond O12-H···N15 2.26 Å | 0.000 |
| 2 | C3-C4-C5-C6 -124°; N10-C11-O12-H35 -176°; N15-C16-C17-O18 -65°; C16-C17-O18-H42 -66°; C16-C17-C19-O20 160°; hydrogen bond O18-H···N10 2.04 Å | 0.026 |
| 3 | C3-C4-C5-C6 -128°; N10-C11-O12-H35 -97°; N15-C16-C17-O18 -56°; C16-C17-O18-H42 -172°; C16-C17-C19-O20 67° | 0.036 |
| 4 | C3-C4-C5-C6 -121°; N10-C11-O12-H35 39°; N15-C16-C17-O18 -58°; C16-C17-O18-H42 175°; C16-C17-C19-O20 74°; hydrogen bond N10-H···O18 2.30 Å | 0.106 |
| 5 | C3-C4-C5-C6 50°; N10-C11-O12-H35 -178°; N15-C16-C17-O18 -64°; C16-C17-O18-H42 -66°; C16-C17-C19-O20 164°; hydrogen bond O18-H···N10 2.04 Å | 0.153 |

C#C[C@@H]1[C@@H]2C[C@@H](S)CCO[C@@H]2C[C@@H]1C(C)=O

| conformer | shape | ΔE (eV) |
| --- | --- | --- |
| 1 | C5-C6-S7-H23 -170°; C12-C13-C14-C15 -172° | 0.000 |
| 2 | C5-C6-S7-H23 68°; C12-C13-C14-C15 -172° | 0.014 |
| 3 | C5-C6-S7-H23 -170°; C12-C13-C14-C15 -15° | 0.028 |
| 4 | C5-C6-S7-H23 -58°; C12-C13-C14-C15 -15° | 0.041 |
| 5 | C5-C6-S7-H23 -61°; C12-C13-C14-C15 -174° | 0.067 |

C#C[C@@H]1[C@@H]2C[C@H](S)CCO[C@H]2C[C@H]1C(C)=O

| conformer | shape | ΔE (eV) |
| --- | --- | --- |
| 1 | C5-C6-S7-H23 170°; C12-C13-C14-C15 -74° | 0.000 |
| 2 | C5-C6-S7-H23 54°; C12-C13-C14-C15 -158° | 0.016 |
| 3 | C5-C6-S7-H23 -61°; C12-C13-C14-C15 -56° | 0.018 |
| 4 | C5-C6-S7-H23 48°; C12-C13-C14-C15 -56° | 0.027 |
| 5 | C5-C6-S7-H23 -178°; C12-C13-C14-C15 -157° | 0.028 |

C#C[C@@H]1[C@@H](C(C)C)C[C@@H]2CCS[C@@]21C=O

| conformer | shape | ΔE (eV) |
| --- | --- | --- |
| 1 | C3-C4-C5-C6 56°; S12-C13-C14-O15 124° | 0.000 |
| 2 | C3-C4-C5-C6 -57°; S12-C13-C14-O15 122° | 0.015 |
| 3 | C3-C4-C5-C6 42°; S12-C13-C14-O15 106° | 0.020 |
| 4 | C3-C4-C5-C6 43°; S12-C13-C14-O15 124° | 0.041 |